# Computed reaction thermochemistry (isolated molecules, 298.15 K, ±1.7 to 5 kJ/mol)

{"reaction": "N#Cc1cc2cccc(N)c2[nH]1 + water (O) → NC(=O)c1cc2cccc(N)c2[nH]1", "type": "addition of water to the C≡N bond", "reaction_enthalpy_kj_per_mol": -91.8, "gibbs_energy_of_reaction_kj_per_mol": -47.3}
{"reaction": "CCc1cccc2cc(C)[nH]c12 + chlorine (ClCl) → Cc1cc2cccc(CCCl)c2[nH]1 + hydrogen chloride (Cl)", "type": "chlorination of a saturated carbon", "reaction_enthalpy_kj_per_mol": -122.8, "gibbs_energy_of_reaction_kj_per_mol": -118.4}
{"reaction": "C=NC + chlorine (ClCl) → C=NCCl + hydrogen chloride (Cl)", "type": "chlorination of a saturated carbon", "reaction_enthalpy_kj_per_mol": -113.9, "gibbs_energy_of_reaction_kj_per_mol": -113.1}
{"reaction": "NCN1CCC(C=O)C1 + methanol (CO) → COC(O)C1CCN(CN)C1", "type": "addition of methanol to the carbonyl group", "reaction_enthalpy_kj_per_mol": -54.3, "gibbs_energy_of_reaction_kj_per_mol": 1.8}
{"reaction": "CSc1cc2ccc(Cc3ccccc3)cc2o1 + nitric acid (O[N+](=O)[O-]) → CSc1cc2ccc(Cc3ccccc3[N+](=O)[O-])cc2o1 + water (O)", "type": "nitration of the aromatic ring with nitric acid", "reaction_enthalpy_kj_per_mol": -118.3, "gibbs_energy_of_reaction_kj_per_mol": -107.6}
{"reaction": "CC(=O)Oc1ccn[nH]1 + chlorine (ClCl) → CC(=O)Oc1cc(Cl)n[nH]1 + hydrogen chloride (Cl)", "type": "chlorination of the aromatic ring", "reaction_enthalpy_kj_per_mol": -115.7, "gibbs_energy_of_reaction_kj_per_mol": -113.5}
{"reaction": "Nc1nc(C(F)(F)F)co1 + chlorine (ClCl) → Nc1nc(C(F)(F)F)c(Cl)o1 + hydrogen chloride (Cl)", "type": "chlorination of the aromatic ring", "reaction_enthalpy_kj_per_mol": -92.9, "gibbs_energy_of_reaction_kj_per_mol": -90.4}
{"reaction": "Cc1nn([Si](C)(C)CNN)nc1NC(=O)Nc1cncnc1 + chlorine (ClCl) → Cc1nn([Si](C)(C)CNN)nc1NC(=O)Nc1cncnc1Cl + hydrogen chloride (Cl)", "type": "chlorination of the aromatic ring", "reaction_enthalpy_kj_per_mol": -133.0, "gibbs_energy_of_reaction_kj_per_mol": -129.3}